## Proton affinities (computed, isolated molecules, 298.15 K, from a machine-learned potential, ±2 kJ/mol)

### CCC(CN)c1ccccc1

{"ion_formed": "CCC(C[NH3+])c1ccccc1", "atom": "N", "proton_affinity_kj_per_mol": 942.3}

### CCC(N)c1ccccc1

{"ion_formed": "CCC([NH3+])c1ccccc1", "atom": "N", "proton_affinity_kj_per_mol": 934.2}

### CN(C)C(OC(F)(F)F)c1ccccc1

{"ion_formed": "C[NH+](C)C(OC(F)(F)F)c1ccccc1", "atom": "N", "proton_affinity_kj_per_mol": 923.4}

### COC(=O)C(CC#N)c1ccccc1

{"ion_formed": "COC(=[OH+])C(CC#N)c1ccccc1", "atom": "O", "proton_affinity_kj_per_mol": 832.4}
{"ion_formed": "COC(=O)C(CC#[NH+])c1ccccc1", "atom": "N", "proton_affinity_kj_per_mol": 828.4}
{"ion_formed": "C[OH+]C(=O)C(CC#N)c1ccccc1", "atom": "O", "proton_affinity_kj_per_mol": 760.6}

### COC(=O)C(NC(C)=O)c1ccccc1

{"ion_formed": "COC(=O)C(NC(C)=[OH+])c1ccccc1", "atom": "O", "proton_affinity_kj_per_mol": 919.8}

### COC(=O)C(OC(C)=O)c1ccccc1

{"ion_formed": "COC(=[OH+])C(OC(C)=O)c1ccccc1", "atom": "O", "proton_affinity_kj_per_mol": 864.0}
{"ion_formed": "COC(=O)C(OC(C)=[OH+])c1ccccc1", "atom": "O", "proton_affinity_kj_per_mol": 863.6}
{"ion_formed": "COC(=O)C([OH+]C(C)=O)c1ccccc1", "atom": "O", "proton_affinity_kj_per_mol": 794.0}

### COC(=O)C(c1ccccc1)c1ccc(F)cc1

{"ion_formed": "COC(=[OH+])C(c1ccccc1)c1ccc(F)cc1", "atom": "O", "proton_affinity_kj_per_mol": 858.8}

### COC(=O)C(c1ccccc1)c1cccs1

{"ion_formed": "COC(=[OH+])C(c1ccccc1)c1cccs1", "atom": "O", "proton_affinity_kj_per_mol": 864.6}
{"ion_formed": "C[OH+]C(=O)C(c1ccccc1)c1cccs1", "atom": "O", "proton_affinity_kj_per_mol": 781.2}

### COC(CC#N)c1ccccc1

{"ion_formed": "COC(CC#[NH+])c1ccccc1", "atom": "N", "proton_affinity_kj_per_mol": 819.6}
{"ion_formed": "C[OH+]C(CC#N)c1ccccc1", "atom": "O", "proton_affinity_kj_per_mol": 808.7}

### COC(c1ccccc1)[Si](C)(C)C

{"ion_formed": "C[OH+]C(c1ccccc1)[Si](C)(C)C", "atom": "O", "proton_affinity_kj_per_mol": 849.0}

### COCC(Cc1ccccc1)c1ccccc1

{"ion_formed": "C[OH+]CC(Cc1ccccc1)c1ccccc1", "atom": "O", "proton_affinity_kj_per_mol": 858.8}

### COCC(c1ccccc1)C1CCC1

{"ion_formed": "C[OH+]CC(c1ccccc1)C1CCC1", "atom": "O", "proton_affinity_kj_per_mol": 856.9}